Reaction enthalpies from bond strengths (computed, isolated molecules, 298.15 K, bond dissociation enthalpies in kJ/mol, from a machine-learned potential, ±2 kJ/mol):

C=CC(NC=C[N+](=O)[O-])P(C)C + CCl → CNC=C[N+](=O)[O-] + C=CC(Cl)P(C)C; broken N-C in C=CC(NC=C[N+](=O)[O-])P(C)C 273.3, C-Cl in CCl 349.7; formed N-C in CNC=C[N+](=O)[O-] 333.3, C-Cl in C=CC(Cl)P(C)C 286.3; ΔH 623.0 - 619.6 = 3.4 kJ/mol